Calculated conformers (gas phase, atoms numbered as in the SMILES, hydrogens last, from a machine-learned potential, ±0.004 eV)

**Nc1ccc(N(Oc2ccccc2)C(=O)O)cc1**

| conformer | shape | ΔE (eV) |
| --- | --- | --- |
| 1 | H19-N1-C2-C3 155°; C4-C5-N6-O7 -171°; C5-N6-O7-C8 94°; N6-O7-C8-C9 -7°; C5-N6-C14-O15 -11° | 0.000 |
| 2 | H19-N1-C2-C3 -156°; C4-C5-N6-O7 173°; C5-N6-O7-C8 -92°; N6-O7-C8-C9 -177°; C5-N6-C14-O15 9° | 0.000 |
| 3 | H19-N1-C2-C3 -28°; C4-C5-N6-O7 1°; C5-N6-O7-C8 93°; N6-O7-C8-C9 -3°; C5-N6-C14-O15 -6° | 0.001 |
| 4 | H19-N1-C2-C3 157°; C4-C5-N6-O7 164°; C5-N6-O7-C8 -88°; N6-O7-C8-C9 -1°; C5-N6-C14-O15 25° | 0.023 |

**CC(=O)OCC(=N)OC[C@@H]1CO1**

| conformer | shape | ΔE (eV) |
| --- | --- | --- |
| 1 | C1-C2-O4-C5 -180°; C2-O4-C5-C6 -178°; O4-C5-C6-N7 0°; C5-C6-O8-C9 180°; C6-O8-C9-C10 -179° | 0.000 |
| 2 | C1-C2-O4-C5 180°; C2-O4-C5-C6 -88°; O4-C5-C6-N7 -8°; C5-C6-O8-C9 178°; C6-O8-C9-C10 179° | 0.026 |
| 3 | C1-C2-O4-C5 -180°; C2-O4-C5-C6 -179°; O4-C5-C6-N7 0°; C5-C6-O8-C9 -178°; C6-O8-C9-C10 174° | 0.026 |
| 4 | C1-C2-O4-C5 177°; C2-O4-C5-C6 86°; O4-C5-C6-N7 -70°; C5-C6-O8-C9 178°; C6-O8-C9-C10 -178°; hydrogen bond N7-H···O3 2.25 Å | 0.075 |
| 5 | C1-C2-O4-C5 -177°; C2-O4-C5-C6 -86°; O4-C5-C6-N7 70°; C5-C6-O8-C9 -180°; C6-O8-C9-C10 178°; hydrogen bond N7-H···O3 2.25 Å | 0.079 |

**CC(=O)[C@@H]1CC[C@@H](C)C1**

| conformer | shape | ΔE (eV) |
| --- | --- | --- |
| 1 | C1-C2-C4-C5 -74° | 0.000 |
| 2 | C1-C2-C4-C5 -159° | 0.003 |
| 3 | C1-C2-C4-C5 -66° | 0.051 |
| 4 | C1-C2-C4-C5 76° | 0.062 |

**CC(=O)[C@@H]1CC[C@H](C)C1**

| conformer | shape | ΔE (eV) |
| --- | --- | --- |
| 1 | C1-C2-C4-C5 -169° | 0.000 |
| 2 | C1-C2-C4-C5 -85° | 0.001 |
| 3 | C1-C2-C4-C5 -73° | 0.034 |

**C/N=C(/CO)CC(F)(F)F**

| conformer | shape | ΔE (eV) |
| --- | --- | --- |
| 1 | N2-C3-C4-O5 -2°; C3-C4-O5-H16 3°; N2-C3-C6-C7 86°; C3-C6-C7-F8 -60°; hydrogen bond O5-H···N2 1.98 Å | 0.000 |
| 2 | N2-C3-C4-O5 -2°; C3-C4-O5-H16 2°; N2-C3-C6-C7 96°; C3-C6-C7-F8 62°; hydrogen bond O5-H···N2 1.98 Å | 0.027 |
| 3 | N2-C3-C4-O5 115°; C3-C4-O5-H16 -72°; N2-C3-C6-C7 97°; C3-C6-C7-F8 -179° | 0.148 |
| 4 | N2-C3-C4-O5 137°; C3-C4-O5-H16 171°; N2-C3-C6-C7 100°; C3-C6-C7-F8 61° | 0.166 |

**COC(=O)N1CCC[C@@H]1O**

| conformer | shape | ΔE (eV) |
| --- | --- | --- |
| 1 | C1-O2-C3-O4 -1°; O2-C3-N5-C6 -14°; C8-C9-O10-H21 -177°; hydrogen bond O10-H···O4 2.25 Å | 0.000 |
| 2 | C1-O2-C3-O4 -3°; O2-C3-N5-C6 171°; C8-C9-O10-H21 -177° | 0.048 |